Binding of pairs of molecules (calculated, isolated molecules, best geometry found, against the relaxed molecules far apart, machine-learned potential, ±0.004 eV)

| pair | energy gained on contact (eV) | closest contact |
| --- | --- | --- |
| FCP with methanethiol (CS) | 0.143 | F···H 2.49 Å |
| CC(C)C[P@@H]F with acetone (CC(C)=O) | 0.217 | H···O 2.48 Å |
| fluoromethane (CF) with dimethyl sulfone (CS(C)(=O)=O) | 0.229 | H···O 2.39 Å |